Geometry, computed (gas phase, Å, at the energy minimum)

20
C6H10BrNO2
C -1.08 1.06 -0.72
O 1.95 -1.94 -1.23
H -1.26 1.83 -1.47
C 0.03 -1.11 -0.22
C -0.25 -0.07 -1.30
H -1.09 2.44 0.95
O 0.35 -3.34 -0.79
C 0.76 -0.50 0.96
H 1.73 -0.12 0.62
Br 1.16 2.70 -0.01
C -0.07 0.64 1.55
H -0.78 -0.53 -2.13
H -0.90 -1.59 0.10
H -1.01 0.24 1.95
H 0.70 0.31 -1.67
H 0.46 1.10 2.38
H 0.95 -1.26 1.72
N 0.84 -2.22 -0.80
H -2.06 0.68 -0.40
C -0.44 1.69 0.51
SMILES: O=[N+]([O-])[C@@H]1CC[C@H](Br)CC1